**Calculated geometry (isolated molecules, Å, at the energy minimum)**

20
C7H10O2S
H 1.176 -1.602 -0.292
C -0.216 -0.141 -0.853
O 0.506 2.560 -0.986
O 1.568 2.297 -2.941
H -1.168 0.327 -0.635
C -0.483 -1.658 1.099
C -0.107 -2.810 1.674
H 0.710 -3.387 1.262
C -1.161 0.758 2.239
H -0.693 1.273 1.404
H 1.487 -0.153 -2.163
H -0.437 0.589 3.031
H -0.620 -3.195 2.542
H 1.720 3.237 -2.784
H -0.017 0.255 -2.955
C 0.849 1.848 -1.892
C 0.545 0.378 -2.026
S -1.905 -0.809 1.725
H -1.978 1.365 2.622
C 0.223 -1.131 -0.071

Structure: C=C(/C=C/CC(=O)O)SC

20
C7H10O2S
H 1.288 -1.280 -2.173
H 2.572 1.545 2.944
C -0.602 -1.081 -1.273
C 0.217 1.212 -0.695
C -2.469 -1.040 0.754
C 1.503 1.474 1.416
O 0.723 2.279 1.850
C -0.663 0.390 -1.277
S -2.066 -1.929 -0.765
H -3.408 -1.458 1.108
C 1.426 0.791 0.076
H 0.447 -2.865 -1.689
H -2.598 0.022 0.565
C 0.443 -1.785 -1.726
H 0.036 2.277 -0.750
H -1.700 -1.192 1.507
O 2.590 1.068 2.105
H 1.449 -0.286 0.237
H 2.347 1.037 -0.459
H -1.535 0.821 -1.756

Structure: C=C(/C=C\CC(=O)O)SC

20
C4H8BNO6
H 1.308 3.597 -0.957
H 0.207 -0.792 -1.554
H 2.351 2.500 -0.019
O 0.619 0.537 -0.021
N -1.973 -0.401 1.022
O -0.028 -3.098 0.086
H 1.873 -0.862 1.271
H -2.017 -1.411 -0.791
O 0.131 1.554 -1.968
H 0.365 -3.801 0.607
C -1.529 -0.517 -0.407
H -1.913 0.362 -0.913
B 0.537 -1.890 0.340
C 0.628 1.590 -0.874
H 0.825 3.041 0.666
O 1.612 -1.778 1.157
O -1.270 -0.920 1.878
C 1.324 2.766 -0.261
O -3.019 0.185 1.231
C -0.031 -0.661 -0.496

Structure: CC(=O)O[C@H](C[N+](=O)[O-])B(O)O

20
C6H10BrNO2
C 0.290 0.511 -0.182
N -0.056 -0.294 -1.290
C 0.692 0.161 2.091
H 0.306 2.253 2.038
C -0.272 1.335 1.958
H -1.137 -1.945 -1.923
H -1.781 -1.189 -0.476
H 1.691 0.219 -2.320
C -0.866 1.150 0.577
H 0.992 1.271 -0.527
O 1.136 -0.319 3.088
C -0.863 -1.468 -0.985
H 0.774 -1.119 -3.015
C 1.110 -0.669 -2.083
H -0.323 -2.193 -0.367
H -1.188 2.077 0.111
H -1.714 0.472 0.633
O 1.013 -0.259 0.851
Br -1.560 1.392 3.384
H 1.755 -1.384 -1.561

Structure: CN(C)[C@H]1C[C@@H](Br)C(=O)O1

20
C7H9NO2S
H -2.133 1.380 0.871
N 1.173 2.625 1.548
H 0.770 -2.615 -2.262
H 1.550 0.126 -0.906
S 0.383 2.512 0.117
H -1.532 -2.747 -0.142
C -1.164 -1.730 -0.101
H 0.564 2.519 2.347
C 0.572 -0.134 -0.523
C -1.973 -0.729 0.424
O -0.737 3.386 0.222
H 0.760 -3.493 -0.736
C -1.516 0.582 0.484
C 0.966 -2.527 -1.193
C 0.114 -1.448 -0.586
O 1.382 2.660 -0.887
H 2.024 -2.306 -1.068
C -0.238 0.862 0.012
H 1.998 2.045 1.593
H -2.963 -0.969 0.785

Structure: Cc1cccc(S(N)(=O)=O)c1

32
C13H17NO
C 1.161 -1.413 1.386
H 1.854 2.300 -2.604
H 1.123 -4.668 1.645
H 1.497 0.615 0.816
H -1.938 3.033 0.066
H 0.953 -3.529 2.848
H 2.688 0.089 -2.621
C 1.439 -0.409 0.472
C 0.410 2.165 -0.989
N 0.778 -3.754 1.884
C 1.674 -0.699 -0.874
C -0.922 1.451 -0.929
C 1.461 1.593 -1.884
C 1.962 0.349 -1.858
C -3.252 1.343 -0.053
H 1.858 -2.298 -2.296
H -0.759 0.374 -0.849
H 0.983 -1.163 2.424
C 1.657 -2.042 -1.264
H -2.044 1.964 2.311
C 1.372 -3.052 -0.359
H 1.346 -4.082 -0.688
C 1.116 -2.749 0.981
H -3.651 1.591 -1.037
H -3.954 1.704 0.698
H -1.232 0.537 1.666
O 0.598 3.232 -0.438
H -3.209 0.254 0.026
H -0.384 2.090 1.732
H -1.370 1.609 -1.918
C -1.347 1.616 1.548
C -1.869 1.947 0.156

Structure: CC(C)CC(=O)/C=C\c1ccc(N)cc1